Relaxed molecules: calculated positions (Å); atoms in no particular order

27
C11H15N
N 2.762 -2.110 -0.597
H -0.108 -0.753 -3.007
H -1.895 0.747 -2.625
H -4.374 3.459 3.589
H 2.609 -4.223 -0.483
C -2.581 2.011 -0.382
C -3.502 3.911 3.121
H -3.228 2.219 -1.227
C -0.217 -0.344 -2.007
C 1.731 -1.659 -1.387
C -2.888 2.662 0.843
C 3.259 -3.439 -0.887
H 4.253 -3.558 -0.458
C 2.724 -1.767 0.805
H -3.721 4.963 2.939
C 0.752 -0.795 -1.037
H 1.868 -2.222 1.320
H -2.672 3.854 3.823
H 2.661 -0.686 0.920
C -3.171 3.229 1.873
H -0.906 0.971 0.314
H 3.331 -3.570 -1.965
C -1.541 1.165 -0.542
H 1.764 -2.035 -2.404
C -1.239 0.516 -1.793
H 0.687 -0.430 -0.023
H 3.641 -2.111 1.278

SMILES: CC#C/C=C/C=C\C=C\N(C)C

23
C10H11FO
C 0.147 -2.144 1.309
C -0.588 -1.088 -0.743
C -0.730 1.384 -0.975
H 0.791 -3.144 3.098
H -0.722 3.394 -2.745
C 0.273 -0.879 1.879
H 0.065 1.245 1.611
H 0.599 -0.791 2.907
C 0.460 -3.388 2.092
C 0.243 3.409 -2.241
C -0.447 0.173 -0.168
C 0.222 2.497 -1.055
F 1.218 2.981 -3.128
C -0.019 0.270 1.153
H -0.417 -4.030 2.171
H 0.485 4.430 -1.945
H 1.146 2.412 -0.493
H -0.931 -1.175 -1.766
O -0.956 2.606 -0.258
H 1.247 -3.967 1.608
C -0.290 -2.231 -0.014
H -1.395 1.242 -1.820
H -0.404 -3.204 -0.476

SMILES: Cc1ccc([C@H]2O[C@@H]2CF)cc1

28
C12H14BrN
H -0.793 -3.556 -1.883
H 3.120 -0.699 1.473
C -0.820 0.231 -1.809
H -2.808 1.595 0.437
H -2.320 -0.033 -3.326
N -1.634 -1.858 -2.677
C 0.964 0.352 -0.009
H 0.776 1.415 -0.183
C -2.158 2.270 0.979
H -2.372 3.327 0.920
C 0.070 -1.810 -0.980
C 3.331 -0.434 0.447
H -0.499 2.491 2.252
C -1.634 -0.524 -2.646
C -0.801 0.365 1.807
Br -1.112 -0.204 3.666
C -1.140 1.809 1.703
C 2.403 0.079 -0.361
H 1.302 0.624 2.103
C 0.642 0.043 1.456
H 0.743 -2.374 -0.348
C 0.058 -0.417 -0.948
H -0.875 1.312 -1.829
C -0.787 -2.474 -1.847
H -1.494 -0.236 1.223
H 2.674 0.322 -1.383
H 0.829 -1.011 1.665
H 4.338 -0.598 0.094

SMILES: C=C[C@H](Br)C[C@@H](C=C)c1ccncc1

26
C13H12O
H 5.622 -0.033 2.218
C 0.874 -0.320 -1.478
H 4.932 1.539 0.437
H -1.446 -0.159 -0.094
O 1.036 -0.741 -0.190
C -2.735 0.410 -1.656
C 2.631 -1.409 1.401
H -7.056 0.474 -0.114
H -6.281 1.604 0.996
C 2.260 -0.523 0.394
C -0.332 0.025 -1.947
C -4.955 0.545 -0.251
C -3.926 0.478 -0.884
H -6.202 -0.130 1.307
H 2.765 1.247 -0.713
C -6.188 0.626 0.524
H -2.820 0.643 -2.711
H -0.397 0.273 -2.999
H 4.129 -1.914 2.837
H 1.764 -0.339 -2.093
C 3.079 0.544 0.044
H 1.968 -2.224 1.651
C 4.294 0.708 0.705
C 4.680 -0.171 1.707
C 3.839 -1.226 2.055
C -1.532 0.077 -1.146

SMILES: CC#C/C=C/C=C\Oc1ccccc1

22
C8H12O2
H 1.730 1.188 -3.807
H 1.661 1.729 -2.109
C 0.713 1.150 1.503
H -1.026 1.142 0.233
H 1.362 0.574 0.846
C -1.739 -1.052 2.511
H -0.780 -2.665 0.750
H 0.268 -2.327 -1.343
C 1.148 1.178 -2.894
C -0.758 0.831 1.241
H -1.940 -2.101 2.677
C -0.606 -1.634 0.466
H -2.102 -0.350 3.248
C -0.020 -1.492 -0.726
H 0.913 2.209 1.337
H 0.975 0.911 2.533
O 1.273 -1.223 -3.044
O 0.263 -0.255 -1.266
H 0.185 1.659 -3.058
C -1.065 -0.631 1.428
C 0.929 -0.236 -2.457
H -1.381 1.399 1.933

SMILES: C=C(/C=C\OC(C)=O)CC

29
C12H14O3
O -1.030 -0.961 -1.681
C -0.632 -0.238 4.329
O -1.177 -1.392 1.427
C 0.358 -1.282 -3.531
H 1.322 2.449 -3.624
H 0.071 -2.323 -3.480
C 0.431 0.273 2.111
H -2.493 -0.709 -0.361
H -1.559 -0.671 3.971
H 1.638 -1.508 -5.225
C 1.052 1.402 -3.605
C 1.581 0.530 -4.546
H -2.136 0.745 -1.369
H 0.205 1.331 2.235
H 2.261 0.892 -5.303
C -1.724 -0.107 -0.831
C -0.617 0.427 5.483
H 1.453 -0.041 3.966
O -0.871 0.452 0.160
H -1.514 0.546 6.075
C -0.625 -0.343 1.236
C 1.232 -0.817 -4.500
H 0.729 -1.494 3.280
C 0.570 -0.430 3.458
H -0.193 1.636 -1.875
H 1.365 0.219 1.546
C 0.178 0.948 -2.618
H 0.295 0.864 5.869
C -0.172 -0.398 -2.594

SMILES: C=CCCC(=O)OCOc1ccccc1